# Geometry and vibrations, calculated (gas phase, Å, at the energy minimum)

## C=CC/C=C/C=C\C=C\c1ccccc1, C15H16

Vibrational wavenumbers, cm⁻¹: 16, 26, 44, 68, 81, 111, 141, 153, 179, 244, 275, 289, 352, 380, 408, 436, 458, 490, 534, 606, 627, 643, 685, 700, 753, 785, 848, 851, 858, 875, 902, 927, 937, 946, 956, 986, 990, 1003, 1013, 1016, 1020, 1047, 1052, 1072, 1101, 1135, 1172, 1181, 1201, 1227, 1237, 1261, 1292, 1297, 1319, 1321, 1334, 1340, 1354, 1362, 1450, 1456, 1480, 1485, 1532, 1616, 1630, 1649, 1673, 1685, 1696, 3026, 3073, 3139, 3140, 3142, 3148, 3153, 3157, 3169, 3173, 3178, 3184, 3192, 3199, 3209, 3236
Zero-point energy: 686.6 kJ/mol
Entropy at 298.15 K (vibrations below 60 cm^-1 counted as 60): 516.7 J/(mol K)
Rotational constants (GHz): 1.449, 0.166, 0.151

31
C=CC/C=C/C=C\C=C\c1ccccc1 C15H16
C 2.48 3.39 4.94
C 2.06 2.82 3.81
C 1.76 1.36 3.66
C 0.32 1.12 3.31
C -0.09 0.59 2.15
C -1.49 0.39 1.83
C -1.98 -0.11 0.67
C -1.20 -0.53 -0.47
C -1.77 -1.01 -1.60
C -1.07 -1.44 -2.81
C 0.33 -1.49 -2.91
C 0.94 -1.89 -4.08
C 0.18 -2.26 -5.19
C -1.21 -2.23 -5.10
C -1.82 -1.83 -3.92
H 2.65 2.81 5.83
H 2.68 4.45 4.99
H 1.90 3.43 2.93
H 2.00 0.85 4.60
H 2.39 0.93 2.88
H -0.41 1.44 4.04
H 0.66 0.29 1.42
H -2.20 0.68 2.60
H -3.06 -0.20 0.57
H -0.12 -0.45 -0.41
H -2.85 -1.07 -1.64
H 0.94 -1.21 -2.06
H 2.02 -1.92 -4.14
H 0.66 -2.57 -6.10
H -1.81 -2.52 -5.95
H -2.90 -1.80 -3.86

## CC#C/C=C/C=C/C=C\C, C10H12

Vibrational wavenumbers, cm⁻¹: 6, 50, 60, 76, 109, 126, 178, 229, 231, 278, 289, 387, 415, 425, 486, 556, 619, 736, 813, 832, 889, 933, 944, 987, 1019, 1046, 1052, 1057, 1058, 1147, 1184, 1204, 1232, 1276, 1318, 1330, 1333, 1414, 1419, 1450, 1490, 1491, 1492, 1498, 1623, 1663, 1689, 2289, 3037, 3046, 3092, 3118, 3124, 3135, 3142, 3148, 3154, 3164, 3166, 3171
Zero-point energy: 484.0 kJ/mol
Entropy at 298.15 K (vibrations below 60 cm^-1 counted as 60): 462.0 J/(mol K)
Rotational constants (GHz): 5.833, 0.320, 0.305

22
CC#C/C=C/C=C/C=C\C C10H12
C 1.09 3.06 4.71
C 1.23 2.43 3.40
C 1.33 1.90 2.32
C 1.47 1.29 1.04
C 0.52 0.52 0.48
C 0.67 -0.10 -0.82
C -0.28 -0.87 -1.38
C -0.12 -1.49 -2.68
C -1.02 -2.28 -3.30
C -2.36 -2.68 -2.79
H 1.95 3.68 4.94
H 0.20 3.70 4.74
H 0.99 2.31 5.49
H 2.40 1.46 0.51
H -0.40 0.35 1.01
H 1.60 0.07 -1.35
H -1.20 -1.04 -0.84
H 0.82 -1.30 -3.19
H -0.75 -2.67 -4.28
H -2.58 -2.26 -1.81
H -3.14 -2.35 -3.48
H -2.44 -3.76 -2.72

## CC#C/C=C/C=C/C=C\C(C)(C)C, C13H18

Vibrational wavenumbers, cm⁻¹: 16, 36, 39, 59, 101, 106, 166, 180, 205, 230, 231, 266, 266, 278, 294, 319, 369, 374, 386, 418, 443, 459, 549, 554, 680, 753, 760, 818, 833, 892, 917, 947, 949, 950, 962, 984, 1022, 1053, 1055, 1055, 1057, 1111, 1172, 1204, 1217, 1247, 1255, 1262, 1304, 1320, 1333, 1337, 1401, 1401, 1419, 1426, 1450, 1486, 1491, 1491, 1491, 1491, 1509, 1510, 1524, 1615, 1660, 1674, 2289, 3025, 3031, 3034, 3046, 3102, 3103, 3105, 3110, 3118, 3123, 3126, 3128, 3130, 3142, 3152, 3154, 3164, 3187
Zero-point energy: 706.4 kJ/mol
Entropy at 298.15 K (vibrations below 60 cm^-1 counted as 60): 529.2 J/(mol K)
Rotational constants (GHz): 2.251, 0.202, 0.193

31
CC#C/C=C/C=C/C=C\C(C)(C)C C13H18
C -5.35 -3.51 3.06
C -4.27 -2.53 2.95
C -3.38 -1.72 2.85
C -2.33 -0.76 2.76
C -1.56 -0.60 1.67
C -0.50 0.38 1.59
C 0.28 0.54 0.51
C 1.33 1.54 0.45
C 2.18 1.80 -0.57
C 2.27 1.15 -1.93
C 3.40 1.82 -2.71
C 0.97 1.33 -2.72
C 2.60 -0.35 -1.81
H -5.63 -3.66 4.10
H -5.04 -4.47 2.65
H -6.23 -3.18 2.52
H -2.17 -0.13 3.63
H -1.72 -1.23 0.80
H -0.34 1.01 2.46
H 0.11 -0.09 -0.35
H 1.44 2.13 1.35
H 2.89 2.60 -0.39
H 3.50 1.38 -3.70
H 4.35 1.71 -2.19
H 3.20 2.89 -2.83
H 1.07 0.90 -3.72
H 0.12 0.85 -2.24
H 0.73 2.39 -2.83
H 3.54 -0.48 -1.27
H 1.83 -0.90 -1.27
H 2.71 -0.79 -2.80